Conformers (computed, gas phase, atoms numbered as in the SMILES, hydrogens last, ±0.004 eV)

O=C[C@@]1(CCO)CC[C@H]2CCCC[C@H]2C1:

conformer  shape                                                                                                                                                                                                                       ΔE (eV)
1          O1-C2-C3-C4 -107°; C2-C3-C4-C5 63°; C3-C4-C5-O6 -72°; C4-C5-O6-H21 81°; C2 on C3 axial; C4 on C3 equatorial; C10 on C9 equatorial; C13 on C14 axial; C8 on C9 axial; C15 on C14 equatorial; hydrogen bond O6-H···O1 2.26 Å  0.000
2          O1-C2-C3-C4 57°; C2-C3-C4-C5 68°; C3-C4-C5-O6 -51°; C4-C5-O6-H21 -59°; C2 on C3 axial; C4 on C3 equatorial; C10 on C9 equatorial; C13 on C14 axial; C8 on C9 axial; C15 on C14 equatorial                                   0.016
3          O1-C2-C3-C4 93°; C2-C3-C4-C5 -67°; C3-C4-C5-O6 76°; C4-C5-O6-H21 -75°; C2 on C3 axial; C4 on C3 equatorial; C10 on C9 equatorial; C13 on C14 axial; C8 on C9 axial; C15 on C14 equatorial; hydrogen bond O6-H···O1 2.12 Å   0.061
4          O1-C2-C3-C4 121°; C2-C3-C4-C5 -69°; C3-C4-C5-O6 -84°; C4-C5-O6-H21 177°; C2 on C3 equatorial; C4 on C3 axial; C10 on C9 axial; C13 on C14 equatorial; C8 on C9 equatorial; C15 on C14 axial                                 0.084
5          O1-C2-C3-C4 98°; C2-C3-C4-C5 -67°; C3-C4-C5-O6 177°; C4-C5-O6-H21 -178°; C2 on C3 axial; C4 on C3 equatorial; C10 on C9 equatorial; C13 on C14 axial; C8 on C9 axial; C15 on C14 equatorial                                 0.103

COc1ccc(C(=O)/C=C/[C@@H](O)CCO)cc1:

conformer  shape                                                                                                                                ΔE (eV)
1          C1-O2-C3-C4 179°; C5-C6-C7-O8 -168°; C6-C7-C9-C10 -170°; C9-C10-C11-O12 -3°; C10-C11-O12-H26 166°; hydrogen bond O12-H···O15 1.96 Å  0.000
2          C1-O2-C3-C4 0°; C5-C6-C7-O8 -8°; C6-C7-C9-C10 173°; C9-C10-C11-O12 2°; C10-C11-O12-H26 64°; hydrogen bond O15-H···O12 2.07 Å         0.053
3          C1-O2-C3-C4 0°; C5-C6-C7-O8 26°; C6-C7-C9-C10 30°; C9-C10-C11-O12 123°; C10-C11-O12-H26 -61°; hydrogen bond O15-H···O12 2.02 Å       0.078
4          C1-O2-C3-C4 -180°; C5-C6-C7-O8 -171°; C6-C7-C9-C10 -174°; C9-C10-C11-O12 -7°; C10-C11-O12-H26 -74°                                   0.088
5          C1-O2-C3-C4 1°; C5-C6-C7-O8 168°; C6-C7-C9-C10 168°; C9-C10-C11-O12 -129°; C10-C11-O12-H26 51°; hydrogen bond O15-H···O12 2.02 Å     0.093